Bonds broken and formed (computed, isolated molecules, 298.15 K, bond dissociation enthalpies in kJ/mol, ±2 kJ/mol)

CC(=O)CC(=O)OOC(C)=O + hydrogen, [H][H] -> CC(=O)CC(=O)OO + acetaldehyde, CC=O
Broken: O-C in CC(=O)CC(=O)OOC(C)=O 362, H-H in hydrogen, [H][H] 435
Formed: O-H in CC(=O)CC(=O)OO 401, C-H in acetaldehyde, CC=O 373
ΔH = 797 - 774 = 23 kJ/mol

CC(=O)NCC(=O)OOC(C)=O + hydrogen, [H][H] -> acetaldehyde, CC=O + CC(=O)OOC(=O)CN
Broken: C-N in CC(=O)NCC(=O)OOC(C)=O 403, H-H in hydrogen, [H][H] 435
Formed: C-H in acetaldehyde, CC=O 373, N-H in CC(=O)OOC(=O)CN 424
ΔH = 838 - 797 = 41 kJ/mol

CC(=O)OCC(=O)OOC(C)=O + water, O -> acetic acid, CC(=O)O + CC(=O)OOC(=O)CO
Broken: C-O in CC(=O)OCC(=O)OOC(C)=O 426, O-H in water, O 496
Formed: C-O in acetic acid, CC(=O)O 457, O-H in CC(=O)OOC(=O)CO 458
ΔH = 922 - 915 = 7 kJ/mol

CC(=O)OOC(=O)CC#N + hydrogen chloride, Cl -> CC(=O)OOC(=O)C(Cl)C#N + hydrogen, [H][H]
Broken: C-H in CC(=O)OOC(=O)CC#N 384, Cl-H in hydrogen chloride, Cl 431
Formed: C-Cl in CC(=O)OOC(=O)C(Cl)C#N 270, H-H in hydrogen, [H][H] 435
ΔH = 815 - 705 = 110 kJ/mol